Reaction enthalpies from bond strengths (computed, gas phase, 298.15 K, bond dissociation enthalpies in kJ/mol, machine-learned potential, ±1.9 kJ/mol)

Cc1ccns1 + ClCl -> Cc1sncc1Cl + Cl; broken C-H in Cc1ccns1 486.4, Cl-Cl in ClCl 242.0; formed C-Cl in Cc1sncc1Cl 413.2, H-Cl in Cl 431.1; ΔH 728.4 - 844.3 = -115.9 kJ/mol

Cc1cn(C(=O)O)nn1 + F -> CF + O=C(O)n1ccnn1; broken C-C in Cc1cn(C(=O)O)nn1 474.7, F-H in F 570.3; formed C-F in CF 461.5, C-H in O=C(O)n1ccnn1 505.5; ΔH 1045.0 - 967.0 = 78.0 kJ/mol

Cc1cn[nH]n1 + ClCl -> Cl + Cc1n[nH]nc1Cl; broken H-C in Cc1cn[nH]n1 499.5, Cl-Cl in ClCl 242.0; formed H-Cl in Cl 431.1, C-Cl in Cc1n[nH]nc1Cl 423.4; ΔH 741.5 - 854.5 = -113.0 kJ/mol